Bond dissociation enthalpies (calculated, isolated molecules, 298.15 K, some bonds left out, ±0.6 kcal/mol)

CC(=O)Nc1ccccc1Br:

bond	radicals formed	bond dissociation enthalpy (kcal/mol)
C-H	CC(=O)Nc1ccc[c]c1Br + [H] (hydrogen atom)	113.7
C-H	CC(=O)Nc1cc[c]cc1Br + [H] (hydrogen atom)	113.5
C-H	CC(=O)Nc1c[c]ccc1Br + [H] (hydrogen atom)	113.1
C-H	CC(=O)Nc1[c]cccc1Br + [H] (hydrogen atom)	112.9
C-N	CC([NH])=O + Brc1[c]cccc1	111.9
N-H	CC(=O)[N]c1ccccc1Br + [H] (hydrogen atom)	98.8
C-H	[CH2]C(=O)Nc1ccccc1Br + [H] (hydrogen atom)	97.9
C-C	[CH3] (methyl radical) + O=[C]Nc1ccccc1Br	88.6
C-N	C[C]=O (acetyl radical) + [NH]c1ccccc1Br	83.5
C-Br	CC(=O)Nc1[c]cccc1 + [Br] (bromine atom)	83.4

CC1(Br)CN(CC(=O)C2(NN)CCCSC2)C1:

bond	radicals formed	bond dissociation enthalpy (kcal/mol)
C-H	[CH2]C1(Br)CN(CC(=O)C2(NN)CCCSC2)C1 + [H] (hydrogen atom)	100.3
C-H	CC1(Br)CN(CC(=O)C2(NN)[CH]CCSC2)C1 + [H] (hydrogen atom)	99.4
C-H	CC1(Br)CN(CC(=O)C2(NN)C[CH]CSC2)C1 + [H] (hydrogen atom)	97.2
C-H	CC1(Br)CN(CC(=O)C2(NN)[CH]SCCC2)C1 + [H] (hydrogen atom)	95.0
C-H	CC1(Br)CN(CC(=O)C2(NN)CC[CH]SC2)C1 + [H] (hydrogen atom)	93.8
C-C	[CH3] (methyl radical) + NNC1(C(=O)CN2C[C](Br)C2)CCCSC1	91.0
C-H	CC1(Br)[CH]N(CC(=O)C2(NN)CCCSC2)C1 + [H] (hydrogen atom)	90.7
N-H	CC1(Br)CN(CC(=O)C2([N]N)CCCSC2)C1 + [H] (hydrogen atom)	82.9
N-H	CC1(Br)CN(CC(=O)C2(N[NH])CCCSC2)C1 + [H] (hydrogen atom)	82.0
C-C	CC1(Br)CN(C[C]=O)C1 + NN[C]1CCCSC1	77.0
C-H	CC1(Br)CN([CH]C(=O)C2(NN)CCCSC2)C1 + [H] (hydrogen atom)	76.3
C-C	[CH2]N1CC(C)(Br)C1 + NNC1([C]=O)CCCSC1	76.2
C-N	CC1(Br)C[N]C1 + [CH2]C(=O)C1(NN)CCCSC1	75.5
C-Br	C[C]1CN(CC(=O)C2(NN)CCCSC2)C1 + [Br] (bromine atom)	72.1
N-N	CC1(Br)CN(CC(=O)C2([NH])CCCSC2)C1 + [NH2] (amino radical)	65.6

OC(c1cnc2ccccc2c1)C1CCSCC1:

bond	radicals formed	bond dissociation enthalpy (kcal/mol)
C-H	OC(c1cnc2[c]cccc2c1)C1CCSCC1 + [H] (hydrogen atom)	115.0
C-H	OC(c1cnc2cc[c]cc2c1)C1CCSCC1 + [H] (hydrogen atom)	113.0
C-H	OC(c1cnc2ccc[c]c2c1)C1CCSCC1 + [H] (hydrogen atom)	112.9
C-H	OC(c1cnc2c[c]ccc2c1)C1CCSCC1 + [H] (hydrogen atom)	112.8
C-H	OC(c1[c]c2ccccc2nc1)C1CCSCC1 + [H] (hydrogen atom)	112.4
O-H	[O]C(c1cnc2ccccc2c1)C1CCSCC1 + [H] (hydrogen atom)	106.8
C-H	OC(c1[c]nc2ccccc2c1)C1CCSCC1 + [H] (hydrogen atom)	105.6
C-C	O[CH]C1CCSCC1 + [c]1cnc2ccccc2c1	100.8
C-H	OC(c1cnc2ccccc2c1)C1[CH]CSCC1 + [H] (hydrogen atom)	98.4
C-H	OC([C]1CCSCC1)c1cnc2ccccc2c1 + [H] (hydrogen atom)	97.7
C-H	OC(c1cnc2ccccc2c1)C1C[CH]SCC1 + [H] (hydrogen atom)	93.3
C-O	[OH] (hydroxyl radical) + [CH](c1cnc2ccccc2c1)C1CCSCC1	83.6
C-H	O[C](c1cnc2ccccc2c1)C1CCSCC1 + [H] (hydrogen atom)	83.4
C-C	O[CH]c1cnc2ccccc2c1 + [CH]1CCSCC1	73.2